Tautomeric equilibria, calculated (isolated molecules, 298.15 K, ±0.013 to 0.03 eV)

tautomer A,tautomer B,ΔH (A to B) (eV),ΔG (A to B) (eV)
CCCC=CC(=O)CC(C)C,CCC=CCC(O)=CC(C)C,0.550,0.543
CCCC=CC(=O)CC(C)C,CCC=CC=C(O)CC(C)C,0.321,0.320
CCCC=CC(=O)CC(C)C,CCCC=CC(O)=CC(C)C,0.439,0.432
CCCC=CC(=O)CC(C)C,CCC=CCC(=O)CC(C)C,0.057,0.065
O=CCC(O)Oc1ccccc1,OC=CC(O)Oc1ccccc1,0.316,0.326
CS(=O)(=O)c1ccc(O)c(Cc2ccccc2)c1,CS(=O)(=O)C1=CC(Cc2ccccc2)C(=O)C=C1,0.876,0.867
O=C1OCC1Cl,OC1=C(Cl)CO1,1.374,1.348
NC(=O)CC=Cc1ccccc1,N=C(O)CC=Cc1ccccc1,0.488,0.505
NC(=O)CC=Cc1ccccc1,NC(O)=CC=Cc1ccccc1,0.770,0.778
CCCC(CN)CC=O,CCCC(C=CO)CN,0.164,0.251
O=[N+]([O-])CNS(=O)(=O)CCl,O=S(=O)(CCl)NC=[N+]([O-])O,0.519,0.497
O=CC1COC(=O)C1C1CO1,OC=C1COC(O)=C1C1CO1,0.975,0.944
O=CC1COC(=O)C1C1CO1,O=CC1COC(O)=C1C1CO1,0.812,0.795
O=CC1COC(=O)C1C1CO1,O=C1OCC(=CO)C1C1CO1,0.161,0.197
C#Cc1cccc2cc(C(=O)O)[nH]c12,C#Cc1cccc2c1=NC(=C(O)O)C=2,1.444,1.457
C#Cc1cccc2cc(C(=O)O)[nH]c12,C#Cc1cccc2c1=NC(C(=O)O)C=2,1.505,1.498
C=CC=CC=CCC(C)=O,C=CCC=CC=CC(C)=O,0.111,0.110
C=CC=CC=CCC(C)=O,C=CCC=CC=CC(=C)O,0.554,0.576
C=CC=CC=CCC(C)=O,C=CC=CCC=CC(C)=O,0.133,0.141
C=CC=CC=CCC(C)=O,C=CC=CC=CCC(=C)O,0.495,0.524
CCc1cc(OC(C)=O)cc(C(=O)O)n1,C=C(O)OC1=CC(=CC)NC(C(=O)O)=C1,2.013,2.000
CCc1cc(OC(C)=O)cc(C(=O)O)n1,C=C(O)Oc1cc(CC)nc(C(=O)O)c1,1.095,1.115
CCc1cc(OC(C)=O)cc(C(=O)O)n1,CC=C1C=C(OC(C)=O)C=C(C(=O)O)N1,1.006,0.957